Conformers (calculated, gas phase, atoms numbered as in the SMILES, hydrogens last, from a machine-learned potential, ±0.004 eV)

**CSc1cccc2cc(-c3ccccc3)[nH]c12**

| conformer | shape | ΔE (eV) |
| --- | --- | --- |
| 1 | C1-S2-C3-C4 -94°; C8-C9-C10-C11 158° | 0.000 |
| 2 | C1-S2-C3-C4 91°; C8-C9-C10-C11 154° | 0.005 |
| 3 | C1-S2-C3-C4 -94°; C8-C9-C10-C11 22° | 0.005 |
| 4 | C1-S2-C3-C4 7°; C8-C9-C10-C11 156° | 0.030 |

**C=C[C@@H](CC(C)=O)S/C=C\C**

| conformer | shape | ΔE (eV) |
| --- | --- | --- |
| 1 | C1-C2-C3-C4 119°; C2-C3-C4-C5 -73°; C3-C4-C5-C6 160°; C2-C3-S8-C9 63°; C3-S8-C9-C10 157° | 0.000 |
| 2 | C1-C2-C3-C4 -10°; C2-C3-C4-C5 -70°; C3-C4-C5-C6 158°; C2-C3-S8-C9 -64°; C3-S8-C9-C10 -151° | 0.015 |
| 3 | C1-C2-C3-C4 -7°; C2-C3-C4-C5 -171°; C3-C4-C5-C6 -120°; C2-C3-S8-C9 153°; C3-S8-C9-C10 150° | 0.025 |
| 4 | C1-C2-C3-C4 124°; C2-C3-C4-C5 -169°; C3-C4-C5-C6 -125°; C2-C3-S8-C9 70°; C3-S8-C9-C10 -148° | 0.029 |
| 5 | C1-C2-C3-C4 126°; C2-C3-C4-C5 -178°; C3-C4-C5-C6 46°; C2-C3-S8-C9 67°; C3-S8-C9-C10 153° | 0.029 |